Enthalpies of isomers, computed (isolated molecules, 298.15 K, from a machine-learned potential, ±0.2 kcal/mol)

C3H8BNO5S

isomer: relative enthalpy (kcal/mol)
CS(=O)(=O)C/C(=N\O)B(O)O: 0.0
CS(=O)(=O)C/C(=N/O)B(O)O: 1.5

C10H9NO3

O=[N+]([O-])/C=C/C=C/Oc1ccccc1: 0.0
O=[N+]([O-])/C=C/C=C\Oc1ccccc1: 0.2
O=[N+]([O-])/C=C\C=C/Oc1ccccc1: 1.7
O=[N+]([O-])/C=C\C=C\Oc1ccccc1: 1.8

C19H32N4

Cc1nnc(CN[C@]23CCC[C@H]2CCCC[C@@H]2CCCC[C@H]23)[nH]1: 0.0
Cc1nnc(CN[C@]23CCC[C@H]2CCCC[C@H]2CCCC[C@@H]23)[nH]1: 2.2
Cc1nnc(CN[C@]23CCC[C@@H]2CCCC[C@H]2CCCC[C@@H]23)[nH]1: 3.0
Cc1nnc(CN[C@]23CCC[C@H]2CCCC[C@H]2CCCC[C@H]23)[nH]1: 4.8

C14H26FN5O2Si

CC(=O)N[C@H]1[C@@H](N(C)C)[C@H](N(C)c2nnoc2F)[C@@H]1[Si](C)(C)C: 0.0
CC(=O)N[C@H]1[C@H](N(C)C)[C@H](N(C)c2nnoc2F)[C@H]1[Si](C)(C)C: 0.3
CC(=O)N[C@H]1[C@H](N(C)C)[C@@H](N(C)c2nnoc2F)[C@H]1[Si](C)(C)C: 0.3
CC(=O)N[C@H]1[C@H](N(C)C)[C@H](N(C)c2nnoc2F)[C@@H]1[Si](C)(C)C: 2.8

C6H9NO4

C=CO[C@H](/C=C/[N+](=O)[O-])OC: 0.0
C=CO[C@H](/C=C\[N+](=O)[O-])OC: 3.1

C7H16NO5P

COP(=O)(OC)O[C@H]1C[C@@H](CN)CO1: 0.0
COP(=O)(OC)O[C@H]1C[C@H](CN)CO1: 0.7